# Geometry, computed (isolated molecules, Å, at the energy minimum)

24
C7H15NS
C 0.9692 0.5446 0.1920
N -0.6917 2.8809 0.9559
H 1.8275 -0.7772 -3.1629
H -2.1512 -0.8947 0.5267
H -0.8716 -2.8866 -0.2684
C -0.5566 0.5315 0.2364
S 1.1593 0.1719 -2.4981
H -0.9378 0.8392 -0.7452
H -0.6712 1.2560 2.2479
C -1.0908 1.5105 1.2712
H -2.1776 1.3805 1.3456
C -0.5316 -1.8791 -0.5108
H 1.3323 1.5514 -0.0090
C -1.0592 -0.8821 0.5159
H 1.3426 0.2598 1.1822
H 2.6252 -0.4567 -0.7314
H -0.9986 3.5153 1.6805
H 1.3556 -2.5365 -1.3417
H 1.3972 -2.1998 0.3827
H -0.7280 -1.1794 1.5178
H -1.1382 3.1826 0.0991
C 1.5397 -0.4490 -0.8187
H -0.9359 -1.6305 -1.4940
C 0.9911 -1.8525 -0.5736

Structure: NC[C@@H]1CCC[C@@H](S)C1

25
C7H14N2O2
C -0.1672 -1.2341 -0.4622
H 1.9459 -1.1925 -0.0652
O 2.9597 0.8274 1.1679
H 0.0575 -1.2151 2.3282
C -0.3721 0.2657 -0.6601
H -1.0737 -1.6577 -0.0130
H 1.7984 -0.9731 2.3870
C 0.6469 0.6749 1.6216
H -1.5502 -0.9948 -2.8535
H 0.5073 0.6703 -1.1723
H 0.4802 1.1450 2.5911
H -2.4843 0.2153 -1.0114
C -0.5228 0.9575 0.6916
O 1.7273 2.5444 0.7135
H -0.6428 2.0320 0.5674
H 1.1333 -2.5943 0.6003
H -0.0238 -1.7218 -1.4271
H -1.4198 0.5807 1.1918
C -1.5825 0.5695 -1.5306
N -1.4282 0.0084 -2.8704
H -1.6774 1.6514 -1.6331
H -2.1411 0.3722 -3.4871
N 1.8842 1.4016 1.1132
C 1.0329 -1.5215 0.4340
C 0.9121 -0.8116 1.7785

Structure: NC[C@@H]1CCC[C@@H]([N+](=O)[O-])C1